Electron affinities of radicals (computed, isolated molecules, 298.15 K, ±0.5 kcal/mol):

radical          anion             electron affinity (kcal/mol)
C=CC(C[O])CCCO   C=CC(C[O-])CCCO   63.9
C=CC(CO)CCC[O]   C=CC(CO)CCC[O-]   62.0
CC1CCCCCC1[O]    CC1CCCCCC1[O-]    46.8
C1C[N]C2CSCC2C1  C1C[N-]C2CSCC2C1  27.2